Conformers, calculated (isolated molecules, atoms numbered as in the SMILES, hydrogens last, ±0.4 kJ/mol):

OCC=C=CBr:

conformer: shape, ΔE (kJ/mol)
- 1: H7-O1-C2-C3 60°; O1-C2-C3-C4 -121°, 0.0
- 2: H7-O1-C2-C3 -50°; O1-C2-C3-C4 4°, 0.5
- 3: H7-O1-C2-C3 -173°; O1-C2-C3-C4 -131°, 5.3
- 4: H7-O1-C2-C3 70°; O1-C2-C3-C4 117°, 6.3

OCC=C=Cc1cccs1:

- 1: H11-O1-C2-C3 -60°; O1-C2-C3-C4 119°; C4-C5-C6-C7 -180°, 0.0
- 2: H11-O1-C2-C3 60°; O1-C2-C3-C4 -119°; C4-C5-C6-C7 3°, 4.8
- 3: H11-O1-C2-C3 -60°; O1-C2-C3-C4 120°; C4-C5-C6-C7 -7°, 5.0
- 4: H11-O1-C2-C3 -65°; O1-C2-C3-C4 -116°; C4-C5-C6-C7 -179°, 6.7
- 5: H11-O1-C2-C3 -173°; O1-C2-C3-C4 -126°; C4-C5-C6-C7 -1°, 10.4

OCC=C=Cc1ccncc1:

- 1: H12-O1-C2-C3 -61°; O1-C2-C3-C4 121°; C4-C5-C6-C7 -1°, 0.0
- 2: H12-O1-C2-C3 -62°; O1-C2-C3-C4 121°; C4-C5-C6-C7 174°, 0.3
- 3: H12-O1-C2-C3 -173°; O1-C2-C3-C4 -123°; C4-C5-C6-C7 178°, 4.0
- 4: H12-O1-C2-C3 172°; O1-C2-C3-C4 124°; C4-C5-C6-C7 0°, 5.0

OCCC=C=Cc1ccc(Cl)cc1:

- 1: H14-O1-C2-C3 75°; O1-C2-C3-C4 -67°; C2-C3-C4-C5 -3°; C5-C6-C7-C8 2°, 0.0
- 2: H14-O1-C2-C3 177°; O1-C2-C3-C4 -62°; C2-C3-C4-C5 -120°; C5-C6-C7-C8 -177°, 5.4
- 3: H14-O1-C2-C3 -174°; O1-C2-C3-C4 62°; C2-C3-C4-C5 119°; C5-C6-C7-C8 -178°, 5.7
- 4: H14-O1-C2-C3 70°; O1-C2-C3-C4 60°; C2-C3-C4-C5 121°; C5-C6-C7-C8 177°, 7.0

OCCC=C=Cc1ccc(F)cc1:

- 1: H14-O1-C2-C3 -75°; O1-C2-C3-C4 67°; C2-C3-C4-C5 4°; C5-C6-C7-C8 176°, 0.0
- 2: H14-O1-C2-C3 -50°; O1-C2-C3-C4 64°; C2-C3-C4-C5 -109°; C5-C6-C7-C8 0°, 2.9
- 3: H14-O1-C2-C3 61°; O1-C2-C3-C4 62°; C2-C3-C4-C5 -106°; C5-C6-C7-C8 177°, 4.1
- 4: H14-O1-C2-C3 176°; O1-C2-C3-C4 -63°; C2-C3-C4-C5 -118°; C5-C6-C7-C8 -179°, 6.1
- 5: H14-O1-C2-C3 178°; O1-C2-C3-C4 -61°; C2-C3-C4-C5 -114°; C5-C6-C7-C8 6°, 6.1

[SiH3]C=C=Cc1ccncc1:

- 1: C3-C4-C5-C6 -178°, 0.0
- 2: C3-C4-C5-C6 175°, 0.1